**Proton affinities (computed, isolated molecules, 298.15 K, machine-learned potential, ±0.6 kcal/mol)**

C#CCOc1cccc(C#N)c1:

ion formed: atom; proton affinity (kcal/mol)
- C#CCOc1cccc(C#[NH+])c1: N; 196.3
- C#CC[OH+]c1cccc(C#N)c1: O; 178.5

O=C(O)c1cncc(C(F)(F)F)c1:

- O=C(O)c1c[nH+]cc(C(F)(F)F)c1: N; 209.8
- OC(=[OH+])c1cncc(C(F)(F)F)c1: O; 184.6

COP(=O)(OC)Oc1ccc(OC(C)=O)cc1:

- COP(=[OH+])(OC)Oc1ccc(OC(C)=O)cc1: O; 213.5
- COP(=O)(OC)Oc1ccc(OC(C)=[OH+])cc1: O; 202.4
- COP(=O)(Oc1ccc(OC(C)=O)cc1)[OH+]C: O; 186.6
- COP(=O)(OC)[OH+]c1ccc(OC(C)=O)cc1: O; 184.2
- COP(=O)(OC)Oc1ccc([OH+]C(C)=O)cc1: O; 183.5

Cc1cccc(C(=O)NCC2CC2)c1:

- Cc1cccc(C(=[OH+])NCC2CC2)c1: O; 222.4

C=Cc1cccnc1OO:

- C=Cc1ccc[nH+]c1OO: N; 219.1
- C=Cc1cccnc1[OH+]O: O; 175.4

CC(C)(C)c1ncon1:

- CC(C)(C)c1noc[nH+]1: N; 205.7
- CC(C)(C)c1nco[nH+]1: N; 200.7